**Enthalpies of isomers, computed (isolated molecules, 298.15 K, ±1.3 kJ/mol)**

C9H8F3NO2:

isomer: enthalpy above the lowest of these (kJ/mol)
- O/N=C(\O)Cc1ccc(C(F)(F)F)cc1: 0
- O/N=C(/O)Cc1ccc(C(F)(F)F)cc1: 16

C14H14N2O:

- C=C[C@H](N/C=C\c1ccc(C#N)cc1)C(C)=O: 0
- C=C[C@H](N/C=C/c1ccc(C#N)cc1)C(C)=O: 0

C3H6FNO3:

- N[C@](O)(CF)C(=O)O: 0
- O=C(O)N(F)CCO: 208
- O=[N+]([O-])[C@H](O)CCF: 308
- CO[C@H](F)C[N+](=O)[O-]: 337

C11H17NO3:

- CC(=O)C[C@H]1C(=O)NC(=O)[C@@H]1C(C)(C)C: 0
- CC(=O)C[C@H]1C(=O)NC(=O)[C@H]1C(C)(C)C: 23

C4H8N2O5:

- COC(=O)[C@](N)(O)C[N+](=O)[O-]: 0
- COCNC(=O)OC[N+](=O)[O-]: 14
- COOCC(=O)NC[N+](=O)[O-]: 270
- C[C@H](CC[N+](=O)[O-])O[N+](=O)[O-]: 368

C7H10N2O:

- C=CCN(C)C(=O)CC#N: 0
- C=CCC(=O)N(C)CC#N: 8
- N#CC/C=C/C(=O)CCN: 9
- N#CCC(=O)/C=C/CCN: 16
- C#CCC/N=C/NC(C)=O: 75
- [N-]=[N+]=CC(=O)CC1CCC1: 143